Isomers, computed (gas phase, 298.15 K)

C10H9ClF3N (±0.03 eV):

| isomer | relative enthalpy (eV) |
| --- | --- |
| FC(F)(F)c1ccc([C@@H]2N[C@@H]2CCl)cc1 | 0.723 |
| N=C(CCCl)c1ccc(C(F)(F)F)cc1 | 0.000 |

C7H9NO (±0.018 eV):

| isomer | relative enthalpy (eV) |
| --- | --- |
| Oc1ccc(C2CC2)[nH]1 | 0.415 |
| C=Cc1ccc(OC)[nH]1 | 0.393 |
| C=CCc1ccc(N)o1 | 0.390 |
| C=Cc1ccc(CN)o1 | 0.344 |
| C=C(C)c1ccc(N)o1 | 0.068 |
| C=Cc1ccc(CO)[nH]1 | 0.000 |

C15H24N4OS2 (±0.04 eV):

| isomer | relative enthalpy (eV) |
| --- | --- |
| N[C@@]12CCCS[C@H]1[C@H](Sc1ccnnc1CCO)CCCN2 | 1.010 |
| CC(C)(C)[C@@H]1CC[C@H]2CSCC[C@@H]2[C@@H]1NC(=O)c1nnns1 | 0.000 |